Electron affinities of radicals, computed (isolated molecules, 298.15 K, ±0.5 kcal/mol)

radical	anion	electron affinity (kcal/mol)
N#Cc1ccnc([N]c2cnc(F)nc2Br)c1	N#Cc1ccnc([N-]c2cnc(F)nc2Br)c1	80.0
N#Cc1ccncc1C(=O)OB([O])OCCO	N#Cc1ccncc1C(=O)OB([O-])OCCO	97.7
N#Cc1ccsc1[NH]	N#Cc1ccsc1[NH-]	55.9
N#CC1=C[N]N=C1	N#Cc1cn[n-]c1	90.9
N#CC1=N[N]N=C1	N#Cc1cn[n-]n1	101.7
N#Cc1cnc(C([O])=O)cc1N	N#Cc1cnc(C(=O)[O-])cc1N	89.5
N#Cc1cnc(C(=O)O)cc1[NH]	N#Cc1cnc(C(=O)O)cc1[NH-]	84.8